Computed bond strengths (gas phase, 298.15 K, ±0.5 kcal/mol)

**C#Cc1nnsc1F**

| bond | radicals formed | bond dissociation enthalpy (kcal/mol) |
| --- | --- | --- |
| C-C | [C]#C + Fc1[c]nns1 | 142.4 |
| C-F | C#Cc1[c]snn1 + [F] (fluorine atom) | 121.9 |
| C-H | [C]#Cc1nnsc1F + [H] (hydrogen atom) | 132.4 |

**C#Cc1nnsc1NN**

| bond | radicals formed | bond dissociation enthalpy (kcal/mol) |
| --- | --- | --- |
| C-C | [C]#C + NNc1[c]nns1 | 144.2 |
| C-N | C#Cc1[c]snn1 + [NH]N | 90.9 |
| N-N | C#Cc1nnsc1[NH] + [NH2] (amino radical) | 52.8 |
| C-H | [C]#Cc1nnsc1NN + [H] (hydrogen atom) | 122.5 |
| N-H | C#Cc1nnsc1[N]N + [H] (hydrogen atom) | 75.2 |
| N-H | C#Cc1nnsc1N[NH] + [H] (hydrogen atom) | 81.3 |